## Calculated conformers (isolated molecules, atoms numbered as in the SMILES, hydrogens last, from a machine-learned potential, ±0.1 kcal/mol)

### C#C/C=C/CCc1ccccc1

conformer: shape | energy above the lowest (kcal/mol)
1: C3-C4-C5-C6 -111°; C4-C5-C6-C7 67°; C5-C6-C7-C8 83° | 0.00
2: C3-C4-C5-C6 -112°; C4-C5-C6-C7 65°; C5-C6-C7-C8 -98° | 0.02
3: C3-C4-C5-C6 -118°; C4-C5-C6-C7 -63°; C5-C6-C7-C8 -78° | 0.03
4: C3-C4-C5-C6 -117°; C4-C5-C6-C7 -178°; C5-C6-C7-C8 88° | 0.10
5: C3-C4-C5-C6 0°; C4-C5-C6-C7 -180°; C5-C6-C7-C8 -89° | 0.37

### C#C/C=C\CCc1ccccc1

1: C3-C4-C5-C6 -111°; C4-C5-C6-C7 -61°; C5-C6-C7-C8 -77° | 0.00
2: C3-C4-C5-C6 -110°; C4-C5-C6-C7 -178°; C5-C6-C7-C8 -87° | 0.06
3: C3-C4-C5-C6 -112°; C4-C5-C6-C7 66°; C5-C6-C7-C8 -99° | 0.18
4: C3-C4-C5-C6 -119°; C4-C5-C6-C7 59°; C5-C6-C7-C8 61° | 0.29

### C#C/C=C\CN

1: C3-C4-C5-N6 128°; C4-C5-N6-H12 -68° | 0.00
2: C3-C4-C5-N6 116°; C4-C5-N6-H12 60° | 0.16
3: C3-C4-C5-N6 0°; C4-C5-N6-H12 58° | 1.43
4: C3-C4-C5-N6 -136°; C4-C5-N6-H12 -65° | 1.53

### C#C/C=C/COC(C)=O

1: C3-C4-C5-O6 -116°; C4-C5-O6-C7 -79°; C5-O6-C7-C8 179° | 0.00
2: C3-C4-C5-O6 0°; C4-C5-O6-C7 -180°; C5-O6-C7-C8 180° | 0.00
3: C3-C4-C5-O6 -115°; C4-C5-O6-C7 84°; C5-O6-C7-C8 -176° | 0.07
4: C3-C4-C5-O6 -124°; C4-C5-O6-C7 -177°; C5-O6-C7-C8 180° | 0.21
5: C3-C4-C5-O6 -1°; C4-C5-O6-C7 -179°; C5-O6-C7-C8 -179° | 0.27